Calculated positions (Å), a relaxed molecule. Atoms in no particular order

atom x y z
O1 -1.783 3.427 -0.139
H2 0.082 -0.220 -1.468
H3 -0.085 0.182 1.601
C4 1.234 -2.392 -0.339
C5 0.791 -1.526 0.773
H6 -1.002 1.888 -1.737
H7 1.714 -3.331 -0.019
C8 -0.781 1.495 -0.760
N9 -1.232 2.413 0.272
O10 1.113 -2.150 -1.522
H11 1.002 -1.918 1.761
C12 -0.176 0.315 -0.565
O13 -1.051 2.149 1.453
C14 0.171 -0.330 0.688

SMILES: O=C/C=C\C=C/[N+](=O)[O-]